Bonds broken and formed, computed (gas phase, 298.15 K, bond dissociation enthalpies in kcal/mol, ±0.4 kcal/mol)

CC(CO)CC1CC1 + hydrogen, [H][H] → 1-propanol, CCCO + methylcyclopropane, CC1CC1: ΔH -8.0 kcal/mol
  broken: C-C in CC(CO)CC1CC1 85.4, H-H in hydrogen, [H][H] 104.1
  formed: C-H in 1-propanol, CCCO 99.0, C-H in methylcyclopropane, CC1CC1 98.5

CC(CO)CCN + hydrogen, [H][H] → water, O + CC(C)CCN: ΔH -19.0 kcal/mol
  broken: O-C in CC(CO)CCN 97.2, H-H in hydrogen, [H][H] 104.1
  formed: O-H in water, O 118.6, C-H in CC(C)CCN 101.7